Conformers, calculated (gas phase, atoms numbered as in the SMILES, hydrogens last, ±0.4 kJ/mol):

COC(=O)c1cccc(NC(=O)c2ncn[nH]2)c1

{"conformer": "1", "shape": "C1-O2-C3-O4 0°; O2-C3-C5-C6 0°; C8-C9-N10-C11 0°; C9-N10-C11-O12 0°; N10-C11-C13-N14 0°", "relative_energy_kj_per_mol": 0.00}
{"conformer": "2", "shape": "C1-O2-C3-O4 0°; O2-C3-C5-C6 -180°; C8-C9-N10-C11 0°; C9-N10-C11-O12 0°; N10-C11-C13-N14 0°", "relative_energy_kj_per_mol": 0.73}
{"conformer": "3", "shape": "C1-O2-C3-O4 0°; O2-C3-C5-C6 178°; C8-C9-N10-C11 179°; C9-N10-C11-O12 0°; N10-C11-C13-N14 0°", "relative_energy_kj_per_mol": 2.03}
{"conformer": "4", "shape": "C1-O2-C3-O4 0°; O2-C3-C5-C6 -2°; C8-C9-N10-C11 180°; C9-N10-C11-O12 0°; N10-C11-C13-N14 0°", "relative_energy_kj_per_mol": 3.98}

COC(=O)c1cccc(NC(=O)c2nnc(NC(C)=O)s2)c1

{"conformer": "1", "shape": "C1-O2-C3-O4 0°; O2-C3-C5-C6 -1°; C8-C9-N10-C11 -1°; C9-N10-C11-O12 1°; N10-C11-C13-N14 0°", "relative_energy_kj_per_mol": 0.00}
{"conformer": "2", "shape": "C1-O2-C3-O4 0°; O2-C3-C5-C6 179°; C8-C9-N10-C11 177°; C9-N10-C11-O12 1°; N10-C11-C13-N14 -1°", "relative_energy_kj_per_mol": 1.87}
{"conformer": "3", "shape": "C1-O2-C3-O4 0°; O2-C3-C5-C6 0°; C8-C9-N10-C11 178°; C9-N10-C11-O12 0°; N10-C11-C13-N14 0°", "relative_energy_kj_per_mol": 4.47}
{"conformer": "4", "shape": "C1-O2-C3-O4 0°; O2-C3-C5-C6 0°; C8-C9-N10-C11 179°; C9-N10-C11-O12 0°; N10-C11-C13-N14 0°", "relative_energy_kj_per_mol": 4.51}